Bonds broken and formed (calculated, gas phase, 298.15 K, bond dissociation enthalpies in kcal/mol, ±0.5 kcal/mol):

CN(C)CC(CN)CO + C → CCC(CN)CO + CNC
Broken: C-N in CN(C)CC(CN)CO 80.2, C-H in C 104.7
Formed: C-C in CCC(CN)CO 88.4, N-H in CNC 93.8
ΔH = 184.9 - 182.2 = 2.7 kcal/mol

COC(CO)CCC#N + N → COC(CN)CO + CC#N
Broken: C-C in COC(CO)CCC#N 82.5, N-H in N 107.2
Formed: C-N in COC(CN)CO 85.3, C-H in CC#N 96.3
ΔH = 189.7 - 181.6 = 8.1 kcal/mol

COC(CO)CO + [H][H] → CO + COCCO
Broken: C-C in COC(CO)CO 84.1, H-H in [H][H] 104.1
Formed: C-H in CO 96.0, C-H in COCCO 95.9
ΔH = 188.2 - 191.9 = -3.7 kcal/mol

COC(CO)CSC + C → CCC(CO)OC + CS
Broken: C-S in COC(CO)CSC 72.0, C-H in C 104.7
Formed: C-C in CCC(CO)OC 88.9, S-H in CS 86.1
ΔH = 176.7 - 175.0 = 1.7 kcal/mol

COCC(CO)CO + O → OCC(CO)CO + CO
Broken: C-O in COCC(CO)CO 87.2, O-H in O 118.6
Formed: C-O in OCC(CO)CO 95.1, O-H in CO 104.7
ΔH = 205.8 - 199.8 = 6.0 kcal/mol